## Computed isomers (isolated molecules, 298.15 K)

### C4H8O (±0.011 eV)

{"isomer": "methoxycyclopropane (COC1CC1)", "enthalpy_above_the_lowest_of_these_ev": 1.620}
{"isomer": "C=COCC", "enthalpy_above_the_lowest_of_these_ev": 1.014}
{"isomer": "2-butanone (CCC(C)=O)", "enthalpy_above_the_lowest_of_these_ev": 0.000}

### C5H10ClNS (±0.008 eV)

{"isomer": "C/N=C(\\CCCl)SC", "enthalpy_above_the_lowest_of_these_ev": 0.040}
{"isomer": "C/N=C(/CCCl)SC", "enthalpy_above_the_lowest_of_these_ev": 0.000}

### C11H10FNO3 (±0.011 eV)

{"isomer": "NC(=O)/C=C\\C(=O)OCc1ccc(F)cc1", "enthalpy_above_the_lowest_of_these_ev": 0.086}
{"isomer": "NC(=O)/C=C/C(=O)OCc1ccc(F)cc1", "enthalpy_above_the_lowest_of_these_ev": 0.000}

### C13H20F3N5O3 (±0.015 eV)

{"isomer": "Cc1nnnc(C(F)(F)F)c1[C@](C)(CC=O)C[C@@](C)(CNO)NO", "enthalpy_above_the_lowest_of_these_ev": 0.040}
{"isomer": "Cc1nnnc(C(F)(F)F)c1[C@](C)(CC=O)C[C@](C)(CNO)NO", "enthalpy_above_the_lowest_of_these_ev": 0.000}

### C9H15BO3 (±0.02 eV)

{"isomer": "C=C[C@H](C[C@@H](C=C)[C@@H]1CO1)B(O)O", "enthalpy_above_the_lowest_of_these_ev": 2.123}
{"isomer": "C=C[C@H](C[C@@H](C=C)C(C)=O)B(O)O", "enthalpy_above_the_lowest_of_these_ev": 0.926}
{"isomer": "CC(=O)C[C@H]1C=CCC[C@H]1B(O)O", "enthalpy_above_the_lowest_of_these_ev": 0.000}

### C10H20N8O2 (±0.04 eV)

{"isomer": "C[C@]1(OC/N=N/c2cnn[nH]2)CCOC[C@H](N)[C@H]1NN", "enthalpy_above_the_lowest_of_these_ev": 2.594}
{"isomer": "CNc1onc(N[C@H](C#N)[C@H](N)O)c1[C@H](N)CNCN", "enthalpy_above_the_lowest_of_these_ev": 0.000}

### C5H8N4O2S (±0.02 eV)

{"isomer": "NCNS(=O)(=O)c1cncnc1", "enthalpy_above_the_lowest_of_these_ev": 1.325}
{"isomer": "CN(C)c1nsc(OC(N)=O)n1", "enthalpy_above_the_lowest_of_these_ev": 0.000}

### C15H12N2 (±0.012 eV)

{"isomer": "N#CC/C=C/C=C\\C=C/c1ccc(C#N)cc1", "enthalpy_above_the_lowest_of_these_ev": 0.172}
{"isomer": "N#CC/C=C/C=C/C=C\\c1ccc(C#N)cc1", "enthalpy_above_the_lowest_of_these_ev": 0.113}
{"isomer": "N#CC/C=C/C=C\\C=C\\c1ccc(C#N)cc1", "enthalpy_above_the_lowest_of_these_ev": 0.049}
{"isomer": "N#CC/C=C/C=C/C=C/c1ccc(C#N)cc1", "enthalpy_above_the_lowest_of_these_ev": 0.000}